# Isomers of C12H16N2O (computed, gas phase, 298.15 K, ±0.2 kcal/mol)

isomer	enthalpy above the lowest of these (kcal/mol)
CC(=O)Nc1cccc(/C=C/N(C)C)c1	0.0
CC(=O)Nc1cccc(/C=C\N(C)C)c1	4.4